Calculated reaction enthalpies from bond strengths (isolated molecules, 298.15 K, bond dissociation enthalpies in kcal/mol, ±0.5 kcal/mol)

COCC(Cl)CO + CCl (chloromethane) → CCOC + OCC(Cl)Cl
Broken: C-C in COCC(Cl)CO 86.5, C-Cl in CCl (chloromethane) 83.6
Formed: C-C in CCOC 87.2, C-Cl in OCC(Cl)Cl 81.0
ΔH = 170.1 - 168.2 = 1.9 kcal/mol

NN1CCOC(C2CC2)C1 + F (hydrogen fluoride) → FC1CC1 (fluorocyclopropane) + NN1CCOCC1
Broken: C-C in NN1CCOC(C2CC2)C1 97.9, F-H in F (hydrogen fluoride) 136.3
Formed: C-F in FC1CC1 (fluorocyclopropane) 119.8, C-H in NN1CCOCC1 96.9
ΔH = 234.2 - 216.7 = 17.5 kcal/mol

O=C(O)CC(CCC(F)(F)F)c1ccccc1 + OO (hydrogen peroxide) → O=C(O)CC(O)c1ccccc1 + OCCC(F)(F)F
Broken: C-C in O=C(O)CC(CCC(F)(F)F)c1ccccc1 78.5, O-O in OO (hydrogen peroxide) 50.1
Formed: C-O in O=C(O)CC(O)c1ccccc1 86.4, C-O in OCCC(F)(F)F 94.5
ΔH = 128.6 - 180.9 = -52.3 kcal/mol